# Proton affinities (computed, isolated molecules, 298.15 K, from a machine-learned potential, ±2 kJ/mol)

## OCC(O)(O)OC(F)(F)F

ion formed: atom, proton affinity (kJ/mol)
OC(O)(C[OH2+])OC(F)(F)F: O, 752.2
OCC(O)([OH2+])OC(F)(F)F: O, 744.8

## CC(=O)C(C)C

CC(=[OH+])C(C)C: O, 830.9

## CCc1cccc(S(=O)(=O)NCC(C)=O)c1

CCc1cccc(S(=O)(=[OH+])NCC(C)=O)c1: O, 868.6
CCc1cccc(S(=O)(=O)NCC(C)=[OH+])c1: O, 866.8